Calculated enthalpies of isomers of C17H32N4O3 (gas phase, 298.15 K, from a machine-learned potential, ±0.3 kcal/mol)

isomer: enthalpy above the lowest of these (kcal/mol)
CC(C)(C)[C@]1(CCO)CCO[C@@H]1[C@](C)(CCN)CNc1nnco1: 0.0
CC(C)(C)[C@]1(CCO)CCO[C@H]1[C@](C)(CCN)CNc1nnco1: 0.1
CC(C)(C)[C@]1(CCO)CCO[C@H]1[C@@](C)(CCN)CNc1nnco1: 1.1
CC(C)(C)[C@]1(CCO)CCO[C@@H]1[C@@](C)(CCN)CNc1nnco1: 5.2